# Reaction energies (calculated, gas phase, 298.15 K, machine-learned potential, ±3 kJ/mol)

{"reaction": "COc1cccc(Cc2ccccc2)n1 + O[N+](=O)[O-] -> COc1cccc(Cc2cccc([N+](=O)[O-])c2)n1 + O", "reaction_enthalpy_kj_per_mol": -133, "gibbs_energy_of_reaction_kj_per_mol": -125}
{"reaction": "COc1cccc(Cc2ccccc2)n1 + ClCl -> COc1cc(Cl)cc(Cc2ccccc2)n1 + Cl", "reaction_enthalpy_kj_per_mol": -123, "gibbs_energy_of_reaction_kj_per_mol": -121}
{"reaction": "COc1cccc(Cc2ccccc2)n1 + ClCl -> ClCOc1cccc(Cc2ccccc2)n1 + Cl", "reaction_enthalpy_kj_per_mol": -127, "gibbs_energy_of_reaction_kj_per_mol": -123}
{"reaction": "COc1cccc(Cc2ccccc2)n1 + ClCl -> COc1cccc(Cc2ccccc2Cl)n1 + Cl", "reaction_enthalpy_kj_per_mol": -127, "gibbs_energy_of_reaction_kj_per_mol": -123}
{"reaction": "COc1cccc(NC(C)=O)n1 + O -> CC(=O)O + COc1cccc(N)n1", "reaction_enthalpy_kj_per_mol": 6, "gibbs_energy_of_reaction_kj_per_mol": 0}
{"reaction": "COc1cccc(NC(C)=O)n1 + C -> CC + COc1cccc(NC=O)n1", "reaction_enthalpy_kj_per_mol": 37, "gibbs_energy_of_reaction_kj_per_mol": 36}
{"reaction": "COc1cccc(NC(C)=O)n1 + ClCl -> COc1ccc(Cl)c(NC(C)=O)n1 + Cl", "reaction_enthalpy_kj_per_mol": -106, "gibbs_energy_of_reaction_kj_per_mol": -101}
{"reaction": "COc1cccc(NC(C)=O)n1 + ClCl -> CC(=O)Nc1cccc(OCCl)n1 + Cl", "reaction_enthalpy_kj_per_mol": -124, "gibbs_energy_of_reaction_kj_per_mol": -121}
{"reaction": "COc1cccc(OC)n1 + ClCl -> COc1cc(Cl)cc(OC)n1 + Cl", "reaction_enthalpy_kj_per_mol": -123, "gibbs_energy_of_reaction_kj_per_mol": -121}
{"reaction": "COc1cccc(OC)n1 + ClCl -> COc1ccc(Cl)c(OC)n1 + Cl", "reaction_enthalpy_kj_per_mol": -112, "gibbs_energy_of_reaction_kj_per_mol": -111}
{"reaction": "COc1cccc(OC)n1 + O[N+](=O)[O-] -> COc1ccc([N+](=O)[O-])c(OC)n1 + O", "reaction_enthalpy_kj_per_mol": -105, "gibbs_energy_of_reaction_kj_per_mol": -101}
{"reaction": "COc1cccc(OC)n1 + O[N+](=O)[O-] -> COc1cc([N+](=O)[O-])cc(OC)n1 + O", "reaction_enthalpy_kj_per_mol": -118, "gibbs_energy_of_reaction_kj_per_mol": -113}